## Proton affinities (calculated, isolated molecules, 298.15 K, ±0.5 kcal/mol)

### N#CCC(O)CF

ion formed: atom, proton affinity (kcal/mol)
[NH+]#CCC(O)CF: N, 191.8
N#CCC([OH2+])CF: O, 177.0

### NC(=O)CC(O)CBr

NC(=[OH+])CC(O)CBr: O, 214.4

### NC(=O)CC(O)CC=O

NC(=[OH+])CC(O)CC=O: O, 217.3

### NC(=O)CC(O)CF

NC(=[OH+])CC(O)CF: O, 215.0

### NCCC(O)CC(=O)O

[NH3+]CCC(O)CC(=O)O: N, 229.7

### NCCC(O)CC1CC1

[NH3+]CCC(O)CC1CC1: N, 231.7